Calculated positions (Å), relaxed molecules. Atoms in the order of the SMILES, hydrogens last

## NCCSSCC(=O)O

{"atoms": ["N", "C", "C", "S", "S", "C", "C", "O", "O", "H", "H", "H", "H", "H", "H", "H", "H", "H"],
 "positions": [[-0.239, 1.709, 0.803], [-0.859, 1.786, -0.528], [-1.124, 0.411, -1.13], [0.365, -0.315, -1.912], [0.309, -2.276, -1.395], [1.249, -2.375, 0.178], [0.815, -1.223, 1.037], [-0.251, -1.18, 1.611], [1.68, -0.216, 0.989], [-0.123, 2.641, 1.178], [-0.853, 1.206, 1.434], [-0.196, 2.357, -1.178], [-1.814, 2.318, -0.495], [-1.478, -0.289, -0.375], [-1.884, 0.501, -1.905], [0.947, -3.323, 0.617], [2.315, -2.348, -0.02], [1.143, 0.616, 1.092]]}

Bonds of each atom but hydrogen, with their lengths:
N1: C2 1.470, H10 1.011, H11 1.014
C2: N1 1.470, C3 1.524, H12 1.090, H13 1.094
C3: C2 1.524, S4 1.832, H14 1.089, H15 1.089
S4: C3 1.832, S5 2.029
S5: S4 2.029, C6 1.835
C6: S5 1.835, C7 1.501, H16 1.087, H17 1.085
C7: C6 1.501, O8 1.211, O9 1.328
O8: C7 1.211
O9: C7 1.328, H18 0.996

Double bond: C7=O8

Angles: N1–C2–C3 113°, C2–C3–S4 113°, C3–S4–S5 105°, S4–S5–C6 105°, S5–C6–C7 108°, C6–C7–O8 124°, C6–C7–O9 112°, O8–C7–O9 124°

## C[C@@H](CF)OC(=O)CN(C)C

{"atoms": ["C", "C", "C", "F", "O", "C", "O", "C", "N", "C", "C", "H", "H", "H", "H", "H", "H", "H", "H", "H", "H", "H", "H", "H", "H"],
 "positions": [[0.504, 2.774, 0.805], [1.47, 1.683, 0.401], [2.807, 1.791, 1.083], [2.655, 1.885, 2.455], [0.934, 0.392, 0.751], [0.047, -0.134, -0.115], [-0.275, 0.391, -1.149], [-0.464, -1.466, 0.416], [-1.423, -2.166, -0.393], [-2.689, -1.467, -0.532], [-0.896, -2.614, -1.67], [0.927, 3.751, 0.57], [0.311, 2.726, 1.874], [-0.431, 2.664, 0.26], [1.637, 1.7, -0.678], [3.319, 2.691, 0.742], [3.419, 0.916, 0.874], [0.411, -2.099, 0.578], [-0.888, -1.27, 1.403], [-3.065, -1.203, 0.457], [-3.41, -2.137, -0.998], [-2.617, -0.556, -1.135], [0.025, -3.172, -1.502], [-1.618, -3.286, -2.132], [-0.689, -1.792, -2.364]]}

Bonds of each atom but hydrogen, with their lengths:
C1: C2 1.512, H12 1.090, H13 1.087, H14 1.088
C2: C1 1.512, C3 1.505, O5 1.441, H15 1.092
C3: C2 1.505, F4 1.384, H16 1.090, H17 1.088
F4: C3 1.384
O5: C2 1.441, C6 1.347
C6: O5 1.347, O7 1.204, C8 1.522
O7: C6 1.204
C8: C6 1.522, N9 1.437, H18 1.092, H19 1.092
N9: C8 1.437, C10 1.453, C11 1.452
C10: N9 1.453, H20 1.091, H21 1.089, H22 1.095
C11: N9 1.452, H23 1.090, H24 1.089, H25 1.096

Double bond: C6=O7

Angles: C1–C2–C3 113°, C1–C2–O5 110°, C3–C2–O5 107°, C2–C3–F4 111°, C2–O5–C6 116°, O5–C6–O7 124°, O5–C6–C8 110°, O7–C6–C8 126°, C6–C8–N9 117°, C8–N9–C10 114°, C8–N9–C11 114°, C10–N9–C11 112°

## OOC/C=C\c1ccco1

{"atoms": ["O", "O", "C", "C", "C", "C", "C", "C", "C", "O", "H", "H", "H", "H", "H", "H", "H", "H"],
 "positions": [[-1.402, 2.262, -2.767], [-0.213, 1.449, -2.964], [0.07, 0.86, -1.706], [-1.012, -0.094, -1.293], [-1.059, -0.811, -0.162], [-0.092, -0.824, 0.908], [-0.069, -1.505, 2.089], [1.137, -1.13, 2.755], [1.758, -0.25, 1.934], [1.029, -0.049, 0.803], [-1.027, 3.138, -2.905], [1.016, 0.343, -1.874], [0.235, 1.637, -0.957], [-1.819, -0.196, -2.006], [-1.903, -1.468, -0.001], [-0.824, -2.19, 2.432], [1.493, -1.467, 3.712], [2.68, 0.298, 2.001]]}

Bonds of each atom but hydrogen, with their lengths:
O1: O2 1.454, H11 0.963
O2: O1 1.454, C3 1.418
C3: O2 1.418, C4 1.500, H12 1.091, H13 1.092
C4: C3 1.500, C5 1.340, H14 1.082
C5: C4 1.340, C6 1.442, H15 1.082
C6: C5 1.442, C7 1.363, O10 1.367
C7: C6 1.363, C8 1.428, H16 1.076
C8: C7 1.428, C9 1.354, H17 1.075
C9: C8 1.354, O10 1.361, H18 1.075
O10: C6 1.367, C9 1.361

Double bond: C4=C5
Aromatic bonds: C6:C7, C6:O10, C7:C8, C8:C9, C9:O10

Angles: O1–O2–C3 106°, O2–C3–C4 111°, C3–C4–C5 127°, C4–C5–C6 127°, C5–C6–C7 131°, C5–C6–O10 119°, C7–C6–O10 110°, C6–C7–C8 107°, C7–C8–C9 106°, C8–C9–O10 111°, C6–O10–C9 107°

## CC(=O)O[C@@H](CN(C)C)B(O)O

{"atoms": ["C", "C", "O", "O", "C", "C", "N", "C", "C", "B", "O", "O", "H", "H", "H", "H", "H", "H", "H", "H", "H", "H", "H", "H", "H", "H"],
 "positions": [[-2.675, 0.185, -2.367], [-1.681, 1.033, -1.633], [-1.452, 2.192, -1.909], [-1.064, 0.36, -0.671], [-0.132, 1.077, 0.199], [0.115, 0.157, 1.378], [0.805, -1.068, 0.986], [-0.113, -2.185, 0.835], [1.861, -1.41, 1.923], [1.231, 1.518, -0.516], [2.36, 1.476, 0.246], [1.305, 2.002, -1.778], [-2.235, -0.111, -3.318], [-2.937, -0.704, -1.803], [-3.558, 0.781, -2.578], [-0.653, 1.976, 0.546], [0.735, 0.711, 2.082], [-0.834, -0.068, 1.884], [0.436, -3.055, 0.476], [-0.882, -1.938, 0.109], [-0.599, -2.452, 1.786], [2.373, -2.307, 1.576], [2.581, -0.597, 1.967], [1.478, -1.605, 2.936], [3.107, 1.841, -0.234], [0.424, 2.189, -2.127]]}

Bonds of each atom but hydrogen, with their lengths:
C1: C2 1.499, H13 1.089, H14 1.085, H15 1.086
C2: C1 1.499, O3 1.213, O4 1.326
O3: C2 1.213
O4: C2 1.326, C5 1.463
C5: O4 1.463, C6 1.516, B10 1.601, H16 1.095
C6: C5 1.516, N7 1.460, H17 1.089, H18 1.099
N7: C6 1.460, C8 1.454, C9 1.453
C8: N7 1.454, H19 1.090, H20 1.086, H21 1.101
C9: N7 1.453, H22 1.090, H23 1.087, H24 1.100
B10: C5 1.601, O11 1.363, O12 1.354
O11: B10 1.363, H25 0.960
O12: B10 1.354, H26 0.966

Double bond: C2=O3

Angles: C1–C2–O3 124°, C1–C2–O4 112°, O3–C2–O4 124°, C2–O4–C5 119°, O4–C5–C6 106°, O4–C5–B10 114°, C6–C5–B10 112°, C5–C6–N7 112°, C6–N7–C8 112°, C6–N7–C9 112°, C8–N7–C9 110°, C5–B10–O11 117°, C5–B10–O12 124°, O11–B10–O12 119°